Conformers (calculated, isolated molecules, atoms numbered as in the SMILES, hydrogens last, machine-learned potential, ±0.004 eV)

CO[C@H](CC[Si@](C)(CF)c1nnn[nH]1)[C@@]1(C)CCC[C@H]1S

conformer: shape, energy above the lowest (eV)
1: C1-O2-C3-C4 -157°; O2-C3-C4-C5 63°; C3-C4-C5-Si6 62°; C4-C5-Si6-C7 -84°; C5-Si6-C8-F9 -66°, 0.000
2: C1-O2-C3-C4 -70°; O2-C3-C4-C5 -35°; C3-C4-C5-Si6 -151°; C4-C5-Si6-C7 -56°; C5-Si6-C8-F9 -68°, 0.042
3: C1-O2-C3-C4 -61°; O2-C3-C4-C5 103°; C3-C4-C5-Si6 -172°; C4-C5-Si6-C7 -47°; C5-Si6-C8-F9 -166°, 0.055
4: C1-O2-C3-C4 -132°; O2-C3-C4-C5 61°; C3-C4-C5-Si6 179°; C4-C5-Si6-C7 -177°; C5-Si6-C8-F9 -167°, 0.102
5: C1-O2-C3-C4 -115°; O2-C3-C4-C5 56°; C3-C4-C5-Si6 177°; C4-C5-Si6-C7 -67°; C5-Si6-C8-F9 -69°, 0.103

CO[C@H](CC[Si@](C)(CF)c1nnn[nH]1)[C@@]1(C)CCC[C@@H]1S

1: C1-O2-C3-C4 -82°; O2-C3-C4-C5 146°; C3-C4-C5-Si6 -73°; C4-C5-Si6-C7 -53°; C5-Si6-C8-F9 59°, 0.000
2: C1-O2-C3-C4 -116°; O2-C3-C4-C5 61°; C3-C4-C5-Si6 175°; C4-C5-Si6-C7 -180°; C5-Si6-C8-F9 -167°, 0.021
3: C1-O2-C3-C4 62°; O2-C3-C4-C5 51°; C3-C4-C5-Si6 63°; C4-C5-Si6-C7 -67°; C5-Si6-C8-F9 -66°, 0.025
4: C1-O2-C3-C4 -118°; O2-C3-C4-C5 60°; C3-C4-C5-Si6 -179°; C4-C5-Si6-C7 -57°; C5-Si6-C8-F9 -166°, 0.069
5: C1-O2-C3-C4 -114°; O2-C3-C4-C5 51°; C3-C4-C5-Si6 -179°; C4-C5-Si6-C7 -62°; C5-Si6-C8-F9 -166°, 0.076

CO[C@H](CCc1c[nH]nn1)c1cc[nH]c1

1: C1-O2-C3-C4 -172°; O2-C3-C4-C5 54°; C3-C4-C5-C6 55°; C4-C5-C6-C7 -111°; O2-C3-C11-C12 56°, 0.000
2: C1-O2-C3-C4 -170°; O2-C3-C4-C5 55°; C3-C4-C5-C6 56°; C4-C5-C6-C7 -108°; O2-C3-C11-C12 -131°, 0.032
3: C1-O2-C3-C4 -172°; O2-C3-C4-C5 164°; C3-C4-C5-C6 68°; C4-C5-C6-C7 49°; O2-C3-C11-C12 49°, 0.041
4: C1-O2-C3-C4 -168°; O2-C3-C4-C5 174°; C3-C4-C5-C6 -67°; C4-C5-C6-C7 -89°; O2-C3-C11-C12 -144°, 0.044
5: C1-O2-C3-C4 -172°; O2-C3-C4-C5 177°; C3-C4-C5-C6 -177°; C4-C5-C6-C7 -99°; O2-C3-C11-C12 58°, 0.051

CO[C@H](CCc1cccnc1[Si](C)(C)C)[C@H]1CCC[C@H](NN)C1

1: C1-O2-C3-C4 -66°; O2-C3-C4-C5 -62°; C3-C4-C5-C6 76°; C4-C5-C6-C7 -103°; N10-C11-Si12-C13 -165°; C3 on C16 equatorial; N21 on C20 axial, 0.000
2: C1-O2-C3-C4 -166°; O2-C3-C4-C5 60°; C3-C4-C5-C6 -179°; C4-C5-C6-C7 -79°; N10-C11-Si12-C13 5°; C3 on C16 equatorial; N21 on C20 axial, 0.007
3: C1-O2-C3-C4 -137°; O2-C3-C4-C5 60°; C3-C4-C5-C6 64°; C4-C5-C6-C7 -108°; N10-C11-Si12-C13 -163°; C3 on C16 axial; N21 on C20 equatorial, 0.032
4: C1-O2-C3-C4 -117°; O2-C3-C4-C5 60°; C3-C4-C5-C6 178°; C4-C5-C6-C7 80°; N10-C11-Si12-C13 -9°; C3 on C16 equatorial; N21 on C20 axial, 0.042
5: C1-O2-C3-C4 -169°; O2-C3-C4-C5 133°; C3-C4-C5-C6 -59°; C4-C5-C6-C7 -21°; N10-C11-Si12-C13 -9°; C3 on C16 equatorial; N21 on C20 axial, 0.066

CO[C@H](CCc1cccnc1[Si](C)(C)C)[C@H]1CCC[C@@H](NN)C1

1: C1-O2-C3-C4 -160°; O2-C3-C4-C5 64°; C3-C4-C5-C6 60°; C4-C5-C6-C7 41°; N10-C11-Si12-C13 6°; C3 on C16 equatorial; N21 on C20 equatorial, 0.000
2: C1-O2-C3-C4 -79°; O2-C3-C4-C5 179°; C3-C4-C5-C6 -175°; C4-C5-C6-C7 -81°; N10-C11-Si12-C13 9°; C3 on C16 equatorial; N21 on C20 equatorial, 0.045
3: C1-O2-C3-C4 -118°; O2-C3-C4-C5 61°; C3-C4-C5-C6 -177°; C4-C5-C6-C7 -80°; N10-C11-Si12-C13 -113°; C3 on C16 equatorial; N21 on C20 equatorial, 0.070
4: C1-O2-C3-C4 -80°; O2-C3-C4-C5 142°; C3-C4-C5-C6 172°; C4-C5-C6-C7 24°; N10-C11-Si12-C13 13°; C3 on C16 equatorial; N21 on C20 equatorial, 0.101
5: C1-O2-C3-C4 -67°; O2-C3-C4-C5 -51°; C3-C4-C5-C6 146°; C4-C5-C6-C7 37°; N10-C11-Si12-C13 7°; C3 on C16 equatorial; N21 on C20 equatorial, 0.169

CO[C@](CCc1ccsc1)(C(C)=O)c1nnns1

1: C1-O2-C3-C4 -175°; O2-C3-C4-C5 180°; C3-C4-C5-C6 80°; C4-C5-C6-C7 70°; O2-C3-C11-C12 54°, 0.000
2: C1-O2-C3-C4 57°; O2-C3-C4-C5 55°; C3-C4-C5-C6 179°; C4-C5-C6-C7 -67°; O2-C3-C11-C12 -65°, 0.049
3: C1-O2-C3-C4 -64°; O2-C3-C4-C5 -42°; C3-C4-C5-C6 -61°; C4-C5-C6-C7 -69°; O2-C3-C11-C12 -19°, 0.080
4: C1-O2-C3-C4 -59°; O2-C3-C4-C5 -53°; C3-C4-C5-C6 177°; C4-C5-C6-C7 -75°; O2-C3-C11-C12 -22°, 0.100
5: C1-O2-C3-C4 -56°; O2-C3-C4-C5 -163°; C3-C4-C5-C6 87°; C4-C5-C6-C7 63°; O2-C3-C11-C12 45°, 0.102